Isomers of C14H26OS, computed (gas phase, 298.15 K, from a machine-learned potential, ±3 kJ/mol)

isomer,enthalpy above the lowest of these (kJ/mol)
CCOC(C)(C)[C@H]1CCS[C@@H]2CCCC[C@@H]21,28
CC(C)[C@H](CO)[C@@H]1CC[C@H]2CCSC[C@@H]2C1,0